**Computed bonds broken and formed (isolated molecules, 298.15 K, bond dissociation enthalpies in kcal/mol, ±0.5 kcal/mol)**

CSCSCC(C)(C)C + Cl (hydrogen chloride) → CCl (chloromethane) + CC(C)(C)CSCS: ΔH 7.1 kcal/mol
  broken: C-S in CSCSCC(C)(C)C 73.9, Cl-H in Cl (hydrogen chloride) 103.0
  formed: C-Cl in CCl (chloromethane) 83.6, S-H in CC(C)(C)CSCS 86.2

O=C(O)CCC1CC1 + Cl (hydrogen chloride) → ClCC1CC1 (chloromethylcyclopropane) + CC(=O)O (acetic acid): ΔH 5.7 kcal/mol
  broken: C-C in O=C(O)CCC1CC1 83.6, Cl-H in Cl (hydrogen chloride) 103.0
  formed: C-Cl in ClCC1CC1 (chloromethylcyclopropane) 82.3, C-H in CC(=O)O (acetic acid) 98.6

CC(C)(C#N)CC(N)=O + ClCl (chlorine) → CC(C)(Cl)C#N + NC(=O)CCl: ΔH -17.4 kcal/mol
  broken: C-C in CC(C)(C#N)CC(N)=O 76.2, Cl-Cl in ClCl (chlorine) 57.8
  formed: C-Cl in CC(C)(Cl)C#N 71.2, C-Cl in NC(=O)CCl 80.2